**Calculated torsional energies of O=C1C[C@@H]([C@@H]2CO2)C(=O)O1 (isolated molecules, the rest relaxed at each angle, atoms numbered as in the SMILES, hydrogens last, ±0.1 kcal/mol)**

C3-C4-C5-C6 angle (degrees): torsional energy (kcal/mol)
0: 2.0
30: 0.0
60: 1.5
90: 2.1
120: 0.5
150: 0.3
180: 3.1
210: 5.2
240: 3.3
270: 2.2
300: 2.9
330: 3.1